Geometry, calculated (isolated molecules, Å, at the energy minimum):

33
C15H16N2
C 1.885 2.859 2.236
H -2.813 4.094 0.156
H 1.329 -1.145 -0.511
H -1.522 -2.284 -0.662
C -0.319 -0.230 0.401
N -0.559 -3.811 -2.743
H -1.104 -1.779 -2.950
C 1.640 0.683 1.607
C -1.394 2.549 0.505
C -0.356 -2.397 -2.457
C 0.620 3.208 1.701
H -1.477 5.850 1.284
H 1.382 -4.408 -2.091
H 0.723 5.289 2.261
H 2.485 3.627 2.712
N 2.389 1.649 2.198
C -0.467 -2.347 -0.928
C -0.143 2.199 1.070
H 1.008 -3.628 0.083
C 0.088 -3.730 -0.491
C 0.124 4.531 1.774
H -1.980 1.799 -0.005
C 0.326 -4.493 -1.800
C -1.096 4.841 1.231
H 0.642 -2.043 -2.759
C 0.259 -1.193 -0.325
C -1.857 3.838 0.590
H -0.335 -4.039 -3.702
H -1.393 -0.269 0.552
H 0.077 -5.550 -1.729
C 0.408 0.884 1.025
H 2.064 -0.312 1.630
H -0.637 -4.242 0.137
SMILES: C(=C\[C@@H]1CCNC1)/c1cncc2ccccc12

28
C10H14O2SSi
C -1.248 -1.858 0.685
H 0.748 1.598 2.699
Si 2.040 1.953 -2.338
H 0.645 2.185 -1.924
C -2.267 -1.101 0.119
C -0.089 0.172 1.326
O -3.363 -1.622 -0.491
C -1.125 0.919 0.756
H 4.178 1.770 -1.137
H 2.161 0.635 -2.983
H -4.365 -3.249 -1.099
C -2.202 0.295 0.156
C -3.443 -3.032 -0.571
C -0.163 -1.212 1.278
S 3.186 -0.487 0.312
H 1.756 0.154 2.426
H -2.599 -3.442 -1.128
C 1.074 0.865 1.965
H -1.080 2.000 0.780
H -3.006 0.863 -0.289
H -3.476 -3.483 0.422
O 1.799 1.663 1.002
H 3.149 3.045 -0.431
C 3.168 2.028 -0.825
H 2.456 3.009 -3.282
H -1.275 -2.936 0.665
C 2.698 1.070 0.214
H 0.642 -1.802 1.694
SMILES: COc1ccc(COC(=S)C[SiH3])cc1

39
C15H19NO3S
H -0.711 0.339 -2.693
C -0.171 -2.135 -1.694
N -2.902 2.210 0.860
C -0.919 -1.008 -1.038
H 1.147 -3.242 0.465
C -2.242 1.125 0.212
H -0.312 -2.076 -2.776
C -2.090 -0.088 0.876
H -3.461 1.942 1.660
H 1.249 -1.487 0.649
C 1.926 -3.369 -2.166
C 0.435 1.924 3.621
C 1.371 2.244 2.692
H 3.000 -3.448 -1.997
C 2.021 -0.895 -1.912
O -0.795 2.355 3.240
S -2.041 3.563 1.225
H 2.694 -2.420 0.256
O -1.557 4.132 0.016
C 0.676 2.925 1.645
C -1.753 1.276 -1.081
C -0.621 2.967 2.040
H 1.759 -3.272 -3.240
H 1.462 -4.299 -1.834
H -2.470 -0.201 1.883
C 1.348 -2.172 -1.414
H 0.479 1.421 4.569
H 2.422 2.025 2.746
H 3.099 -0.954 -1.758
H 1.065 3.331 0.729
C -1.091 0.216 -1.687
H 1.651 -0.018 -1.380
H -0.597 -3.087 -1.369
C -1.448 -1.147 0.245
O -2.853 4.286 2.140
C 1.621 -2.338 0.078
H -1.889 2.216 -1.595
H -1.344 -2.090 0.766
H 1.841 -0.748 -2.978
SMILES: CC(C)(C)Cc1ccc(NS(=O)(=O)c2ccco2)cc1

21
C9H8N2OS
C -1.649 0.354 1.684
N -0.515 0.943 2.465
H 1.550 -0.846 1.275
S -2.904 -0.083 2.904
H -3.207 1.176 3.241
C 0.424 0.050 -2.312
H 0.118 0.300 -3.317
C -0.121 -0.604 -0.047
C 2.187 -0.275 -0.687
O -0.442 2.141 2.349
N 3.548 0.654 -3.779
C 1.781 0.050 -1.981
H 3.238 -0.273 -0.439
C 1.236 -0.599 0.271
H -0.737 -1.575 1.764
C 2.759 0.384 -2.976
H -2.020 1.097 0.979
C -0.515 -0.276 -1.345
C -1.155 -0.916 1.002
H -2.010 -1.420 0.553
H -1.566 -0.281 -1.604
SMILES: N#Cc1ccc(C[C@@H](S)N=O)cc1

32
C14H16O2
C -1.352 -3.575 1.272
H -0.604 -1.156 3.505
O 2.468 1.367 -1.817
C -1.305 -0.569 -1.065
H 2.259 4.991 -3.292
C -0.942 -3.841 3.744
H -1.501 -4.769 3.640
C -0.015 0.131 -1.341
H -0.713 2.112 -1.274
C -1.053 -3.000 2.504
C 1.525 3.529 -1.791
H -1.320 -3.308 4.615
H -1.512 -1.234 -1.913
C 0.135 1.455 -1.409
C -0.905 -0.842 1.411
H 3.526 3.528 -0.873
C -0.835 -1.621 2.555
C -1.428 -2.795 0.120
H -1.665 -3.259 -0.829
H -1.532 -4.640 1.210
C 2.791 4.197 -1.294
O -2.334 0.403 -0.951
C 2.545 4.100 -2.755
H -3.111 -0.039 -0.602
C 1.467 2.050 -1.684
C -1.204 -1.425 0.178
H 3.117 3.367 -3.302
H 0.596 4.064 -1.670
H -0.729 0.225 1.464
H 0.099 -4.100 3.942
H 0.854 -0.501 -1.487
H 2.677 5.155 -0.811
SMILES: Cc1ccc([C@@H](O)/C=C/C(=O)C2CC2)cc1

23
C8H12O3
H 1.127 -3.732 -1.580
C 1.916 -0.118 -0.823
C 0.082 0.784 0.208
H 0.966 -0.489 -2.752
H 2.346 0.800 -1.241
H 0.254 1.867 0.245
H 2.700 -0.862 -0.706
C -1.928 1.401 1.689
O 1.331 0.120 0.438
H -2.906 1.026 1.948
C -0.877 0.404 1.288
O 1.395 -2.838 -1.826
C 0.740 -0.573 -1.690
H -0.987 0.516 3.501
H -1.158 -0.640 1.286
H -1.927 2.359 1.190
O -0.573 -2.427 -0.843
C 0.414 -2.016 -1.395
C -0.782 1.095 2.614
H -1.332 -0.126 -1.196
H -0.426 1.235 -1.869
C -0.364 0.369 -1.214
H -0.013 1.845 2.726
SMILES: O=C(O)[C@@H]1CO[C@H](C2CC2)C1